Bond strengths, calculated (isolated molecules, 298.15 K, some bonds left out, machine-learned potential, ±2 kJ/mol)

NNc1ccsn1

bond	radicals formed	bond dissociation enthalpy (kJ/mol)
N-N	[NH2] (amino radical) + [NH]c1ccsn1	238.2
C-N	[NH]N + [c]1ccsn1	362.4
N-H	[NH]Nc1ccsn1 + [H] (hydrogen atom)	342.5
N-H	N[N]c1ccsn1 + [H] (hydrogen atom)	311.1
C-H	NNc1[c]csn1 + [H] (hydrogen atom)	487.5
C-H	NNc1c[c]sn1 + [H] (hydrogen atom)	487.3

NNc1cnc[nH]1

bond	radicals formed	bond dissociation enthalpy (kJ/mol)
N-N	[NH2] (amino radical) + [NH]c1cnc[nH]1	181.5
C-N	[NH]N + [c]1cnc[nH]1	370.9
N-H	[NH]Nc1cnc[nH]1 + [H] (hydrogen atom)	330.2
N-H	N[N]c1cnc[nH]1 + [H] (hydrogen atom)	297.5
C-H	NNc1[c]nc[nH]1 + [H] (hydrogen atom)	492.1
C-H	NNc1cn[c][nH]1 + [H] (hydrogen atom)	486.0

NNc1cncc(O)c1

bond	radicals formed	bond dissociation enthalpy (kJ/mol)
N-N	[NH2] (amino radical) + [NH]c1cncc(O)c1	228.0
C-N	[NH]N + Oc1c[c]cnc1	352.6
C-O	NNc1c[c]cnc1 + [OH] (hydroxyl radical)	466.5
N-H	[NH]Nc1cncc(O)c1 + [H] (hydrogen atom)	335.2
N-H	N[N]c1cncc(O)c1 + [H] (hydrogen atom)	316.8
C-H	NNc1[c]ncc(O)c1 + [H] (hydrogen atom)	448.7
C-H	NNc1cn[c]c(O)c1 + [H] (hydrogen atom)	449.0
O-H	NNc1cncc([O])c1 + [H] (hydrogen atom)	362.9
C-H	NNc1[c]c(O)cnc1 + [H] (hydrogen atom)	478.2

NNc1cnccc1Cc1cc2n[nH]cc2cc1NO

bond	radicals formed	bond dissociation enthalpy (kJ/mol)
N-N	[NH2] (amino radical) + [NH]c1cnccc1Cc1cc2n[nH]cc2cc1NO	211.6
C-N	[NH]N + ONc1cc2c[nH]nc2cc1Cc1[c]cncc1	352.6
C-C	NNc1[c]ccnc1 + [CH2]c1cc2n[nH]cc2cc1NO	383.4
C-C	[CH2]c1ccncc1NN + ONc1[c]cc2n[nH]cc2c1	389.0
C-N	NNc1cnccc1Cc1[c]cc2c[nH]nc2c1 + [NH]O	355.3
N-O	[NH]c1cc2c[nH]nc2cc1Cc1ccncc1NN + [OH] (hydroxyl radical)	196.5
N-H	[NH]Nc1cnccc1Cc1cc2n[nH]cc2cc1NO + [H] (hydrogen atom)	333.8
N-H	N[N]c1cnccc1Cc1cc2n[nH]cc2cc1NO + [H] (hydrogen atom)	311.6
C-H	NNc1[c]nccc1Cc1cc2n[nH]cc2cc1NO + [H] (hydrogen atom)	440.4
C-H	NNc1cn[c]cc1Cc1cc2n[nH]cc2cc1NO + [H] (hydrogen atom)	452.5
C-H	NNc1cnc[c]c1Cc1cc2n[nH]cc2cc1NO + [H] (hydrogen atom)	471.1
C-H	NNc1cnccc1[CH]c1cc2n[nH]cc2cc1NO + [H] (hydrogen atom)	366.0
C-H	NNc1cnccc1Cc1[c]c2n[nH]cc2cc1NO + [H] (hydrogen atom)	477.0
N-H	NNc1cnccc1Cc1cc2c(cc1NO)=C[N]N=2 + [H] (hydrogen atom)	390.9
C-H	NNc1cnccc1Cc1cc2n[nH][c]c2cc1NO + [H] (hydrogen atom)	502.7
C-H	NNc1cnccc1Cc1cc2n[nH]cc2[c]c1NO + [H] (hydrogen atom)	479.3
N-H	NNc1cnccc1Cc1cc2n[nH]cc2cc1[N]O + [H] (hydrogen atom)	307.8
O-H	NNc1cnccc1Cc1cc2n[nH]cc2cc1N[O] + [H] (hydrogen atom)	302.0

NNc1cnccn1

bond	radicals formed	bond dissociation enthalpy (kJ/mol)
N-N	[NH2] (amino radical) + [NH]c1cnccn1	244.7
C-N	[NH]N + [c]1cnccn1	356.6
N-H	[NH]Nc1cnccn1 + [H] (hydrogen atom)	339.3
N-H	N[N]c1cnccn1 + [H] (hydrogen atom)	308.8
C-H	NNc1[c]nccn1 + [H] (hydrogen atom)	441.2
C-H	NNc1cn[c]cn1 + [H] (hydrogen atom)	459.5
C-H	NNc1cnc[c]n1 + [H] (hydrogen atom)	451.7

NNc1cncn1CO

bond	radicals formed	bond dissociation enthalpy (kJ/mol)
N-N	[NH2] (amino radical) + [NH]c1cncn1CO	185.5
C-N	[NH]N + OCn1[c]cnc1	388.7
C-O	[CH2]n1cncc1NN + [OH] (hydroxyl radical)	394.8
N-H	[NH]Nc1cncn1CO + [H] (hydrogen atom)	339.5
N-H	N[N]c1cncn1CO + [H] (hydrogen atom)	304.8
C-H	NNc1[c]ncn1CO + [H] (hydrogen atom)	489.4
C-H	NNc1cn[c]n1CO + [H] (hydrogen atom)	487.4
C-H	NNc1cncn1[CH]O + [H] (hydrogen atom)	396.5
O-H	NNc1cncn1C[O] + [H] (hydrogen atom)	456.8

NNc1cncnc1

bond	radicals formed	bond dissociation enthalpy (kJ/mol)
N-N	[NH2] (amino radical) + [NH]c1cncnc1	229.3
C-N	[NH]N + [c]1cncnc1	352.4
N-H	[NH]Nc1cncnc1 + [H] (hydrogen atom)	337.4
N-H	N[N]c1cncnc1 + [H] (hydrogen atom)	316.4
C-H	NNc1[c]ncnc1 + [H] (hydrogen atom)	441.4
C-H	NNc1cn[c]nc1 + [H] (hydrogen atom)	460.6

NNc1cncnc1S(=O)(=O)Nc1cccc(Sc2nnsn2)c1

bond	radicals formed	bond dissociation enthalpy (kJ/mol)
N-N	[NH2] (amino radical) + [NH]c1cncnc1S(=O)(=O)Nc1cccc(Sc2nnsn2)c1	256.5
C-N	[NH]N + O=S(=O)(Nc1cccc(Sc2nnsn2)c1)c1[c]cncn1	385.2
C-S	NNc1[c]ncnc1 + O=[S](=O)Nc1cccc(Sc2nnsn2)c1	351.9
N-S	NNc1cncnc1[S](=O)=O + [NH]c1cccc(Sc2nnsn2)c1	289.4
C-N	[NH]S(=O)(=O)c1ncncc1NN + [c]1cccc(Sc2nnsn2)c1	460.3
C-S	NNc1cncnc1S(=O)(=O)Nc1c[c]ccc1 + [S]c1nnsn1	374.2
C-S	NNc1cncnc1S(=O)(=O)Nc1cccc([S])c1 + [c]1nnsn1	367.4
N-H	[NH]Nc1cncnc1S(=O)(=O)Nc1cccc(Sc2nnsn2)c1 + [H] (hydrogen atom)	339.0
N-H	N[N]c1cncnc1S(=O)(=O)Nc1cccc(Sc2nnsn2)c1 + [H] (hydrogen atom)	350.2
C-H	NNc1[c]ncnc1S(=O)(=O)Nc1cccc(Sc2nnsn2)c1 + [H] (hydrogen atom)	448.7
C-H	NNc1cn[c]nc1S(=O)(=O)Nc1cccc(Sc2nnsn2)c1 + [H] (hydrogen atom)	462.4
N-H	NNc1cncnc1S(=O)(=O)[N]c1cccc(Sc2nnsn2)c1 + [H] (hydrogen atom)	410.5
C-H	NNc1cncnc1S(=O)(=O)Nc1[c]ccc(Sc2nnsn2)c1 + [H] (hydrogen atom)	479.6
C-H	NNc1cncnc1S(=O)(=O)Nc1c[c]cc(Sc2nnsn2)c1 + [H] (hydrogen atom)	474.2
C-H	NNc1cncnc1S(=O)(=O)Nc1cc[c]c(Sc2nnsn2)c1 + [H] (hydrogen atom)	478.8
C-H	NNc1cncnc1S(=O)(=O)Nc1[c]c(Sc2nnsn2)ccc1 + [H] (hydrogen atom)	478.2